## Bond dissociation enthalpy by substituent, computed (gas phase, 298.15 K, ±3 kJ/mol)

| substituent | molecule | product | bond dissociation enthalpy (kJ/mol) |
| --- | --- | --- | --- |
| amino | Nc1ccc2cccc(Cc3ccccc3)c2c1 | Nc1ccc2[c]ccc(Cc3ccccc3)c2c1 + [H] | 473 |
| methyl | Cc1ccc2cccc(Cc3ccccc3)c2c1 | Cc1ccc2[c]ccc(Cc3ccccc3)c2c1 + [H] | 473 |
| hydroxy | Oc1ccc2cccc(Cc3ccccc3)c2c1 | Oc1ccc2[c]ccc(Cc3ccccc3)c2c1 + [H] | 473 |
| H | c1ccc(Cc2cccc3ccccc23)cc1 | [c]1ccc(Cc2ccccc2)c2ccccc12 + [H] | 473 |
| mercapto | Sc1ccc2cccc(Cc3ccccc3)c2c1 | Sc1ccc2[c]ccc(Cc3ccccc3)c2c1 + [H] | 474 |
| fluoro | Fc1ccc2cccc(Cc3ccccc3)c2c1 | Fc1ccc2[c]ccc(Cc3ccccc3)c2c1 + [H] | 474 |
| chloro | Clc1ccc2cccc(Cc3ccccc3)c2c1 | Clc1ccc2[c]ccc(Cc3ccccc3)c2c1 + [H] | 474 |
| bromo | Brc1ccc2cccc(Cc3ccccc3)c2c1 | Brc1ccc2[c]ccc(Cc3ccccc3)c2c1 + [H] | 474 |

| substituent | molecule | product | bond dissociation enthalpy (kJ/mol) |
| --- | --- | --- | --- |
| dimethylamino | CC(=O)COc1cccc(N(C)C)c1 | CC(=O)COc1[c]c(N(C)C)ccc1 + [H] | 465 |
| tert-butyl | CC(=O)COc1cccc(C(C)(C)C)c1 | CC(=O)COc1[c]c(C(C)(C)C)ccc1 + [H] | 465 |
| acetyl | CC(=O)COc1cccc(C(C)=O)c1 | CC(=O)COc1[c]c(C(C)=O)ccc1 + [H] | 468 |
| methylthio | CSc1cccc(OCC(C)=O)c1 | CSc1[c]c(OCC(C)=O)ccc1 + [H] | 468 |
| benzyl | CC(=O)COc1cccc(Cc2ccccc2)c1 | CC(=O)COc1[c]c(Cc2ccccc2)ccc1 + [H] | 468 |
| isopropyl | CC(=O)COc1cccc(C(C)C)c1 | CC(=O)COc1[c]c(C(C)C)ccc1 + [H] | 468 |
| vinyl | C=Cc1cccc(OCC(C)=O)c1 | C=Cc1[c]c(OCC(C)=O)ccc1 + [H] | 469 |
| methyl | CC(=O)COc1cccc(C)c1 | CC(=O)COc1[c]c(C)ccc1 + [H] | 471 |
| methoxy | COc1cccc(OCC(C)=O)c1 | COc1[c]c(OCC(C)=O)ccc1 + [H] | 472 |
| hydroxymethyl | CC(=O)COc1cccc(CO)c1 | CC(=O)COc1[c]c(CO)ccc1 + [H] | 472 |
| mercapto | CC(=O)COc1cccc(S)c1 | CC(=O)COc1[c]c(S)ccc1 + [H] | 472 |
| H | CC(=O)COc1ccccc1 | CC(=O)COc1[c]cccc1 + [H] | 474 |
| methylsulfonyl | CC(=O)COc1cccc(S(C)(=O)=O)c1 | CC(=O)COc1[c]c(S(C)(=O)=O)ccc1 + [H] | 476 |
| methoxycarbonyl | COC(=O)c1cccc(OCC(C)=O)c1 | COC(=O)c1[c]c(OCC(C)=O)ccc1 + [H] | 476 |
| carboxy | CC(=O)COc1cccc(C(=O)O)c1 | CC(=O)COc1[c]c(C(=O)O)ccc1 + [H] | 477 |
| formyl | CC(=O)COc1cccc(C=O)c1 | CC(=O)COc1[c]c(C=O)ccc1 + [H] | 477 |
| ethynyl | C#Cc1cccc(OCC(C)=O)c1 | C#Cc1[c]c(OCC(C)=O)ccc1 + [H] | 478 |
| bromo | CC(=O)COc1cccc(Br)c1 | CC(=O)COc1[c]c(Br)ccc1 + [H] | 478 |
| trifluoromethyl | CC(=O)COc1cccc(C(F)(F)F)c1 | CC(=O)COc1[c]c(C(F)(F)F)ccc1 + [H] | 478 |
| cyano | CC(=O)COc1cccc(C#N)c1 | CC(=O)COc1[c]c(C#N)ccc1 + [H] | 481 |

| substituent | molecule | product | bond dissociation enthalpy (kJ/mol) |
| --- | --- | --- | --- |
| tert-butyl | CC(=O)Nc1ccc2cccc(C(C)(C)C)c2c1 | CC(=O)Nc1ccc2cc[c]c(C(C)(C)C)c2c1 + [H] | 460 |
| acetyl | CC(=O)Nc1ccc2cccc(C(C)=O)c2c1 | CC(=O)Nc1ccc2cc[c]c(C(C)=O)c2c1 + [H] | 463 |
| carbamoyl | CC(=O)Nc1ccc2cccc(C(N)=O)c2c1 | CC(=O)Nc1ccc2cc[c]c(C(N)=O)c2c1 + [H] | 464 |
| isopropyl | CC(=O)Nc1ccc2cccc(C(C)C)c2c1 | CC(=O)Nc1ccc2cc[c]c(C(C)C)c2c1 + [H] | 466 |
| dimethylamino | CC(=O)Nc1ccc2cccc(N(C)C)c2c1 | CC(=O)Nc1ccc2cc[c]c(N(C)C)c2c1 + [H] | 469 |
| ethyl | CCc1cccc2ccc(NC(C)=O)cc12 | CCc1[c]ccc2ccc(NC(C)=O)cc12 + [H] | 470 |
| aminomethyl | CC(=O)Nc1ccc2cccc(CN)c2c1 | CC(=O)Nc1ccc2cc[c]c(CN)c2c1 + [H] | 471 |
| cyclopropyl | CC(=O)Nc1ccc2cccc(C3CC3)c2c1 | CC(=O)Nc1ccc2cc[c]c(C3CC3)c2c1 + [H] | 471 |
| methyl | CC(=O)Nc1ccc2cccc(C)c2c1 | CC(=O)Nc1ccc2cc[c]c(C)c2c1 + [H] | 471 |
| vinyl | C=Cc1cccc2ccc(NC(C)=O)cc12 | C=Cc1[c]ccc2ccc(NC(C)=O)cc12 + [H] | 471 |
| mercapto | CC(=O)Nc1ccc2cccc(S)c2c1 | CC(=O)Nc1ccc2cc[c]c(S)c2c1 + [H] | 472 |
| acetamido | CC(=O)Nc1ccc2cccc(NC(C)=O)c2c1 | CC(=O)Nc1ccc2cc[c]c(NC(C)=O)c2c1 + [H] | 473 |
| methylthio | CSc1cccc2ccc(NC(C)=O)cc12 | CSc1[c]ccc2ccc(NC(C)=O)cc12 + [H] | 473 |
| amino | CC(=O)Nc1ccc2cccc(N)c2c1 | CC(=O)Nc1ccc2cc[c]c(N)c2c1 + [H] | 474 |
| bromo | CC(=O)Nc1ccc2cccc(Br)c2c1 | CC(=O)Nc1ccc2cc[c]c(Br)c2c1 + [H] | 476 |
| trifluoromethyl | CC(=O)Nc1ccc2cccc(C(F)(F)F)c2c1 | CC(=O)Nc1ccc2cc[c]c(C(F)(F)F)c2c1 + [H] | 476 |
| ethynyl | C#Cc1cccc2ccc(NC(C)=O)cc12 | C#Cc1[c]ccc2ccc(NC(C)=O)cc12 + [H] | 476 |
| cyano | CC(=O)Nc1ccc2cccc(C#N)c2c1 | CC(=O)Nc1ccc2cc[c]c(C#N)c2c1 + [H] | 478 |
| nitro | CC(=O)Nc1ccc2cccc([N+](=O)[O-])c2c1 | CC(=O)Nc1ccc2cc[c]c([N+](=O)[O-])c2c1 + [H] | 481 |
| fluoro | CC(=O)Nc1ccc2cccc(F)c2c1 | CC(=O)Nc1ccc2cc[c]c(F)c2c1 + [H] | 483 |